Electron affinities of radicals (calculated, gas phase, 298.15 K, ±2 kJ/mol):

| radical | anion | electron affinity (kJ/mol) |
| --- | --- | --- |
| [NH]C(=O)C1=NOCC1 | [NH-]C(=O)C1=NOCC1 | 309.1 |
| [NH]c1nonc1C=Nc1nn[nH]n1 | [NH-]c1nonc1C=Nc1nn[nH]n1 | 260.3 |
| Nc1nonc1C=NC1=N[N]N=N1 | Nc1nonc1C=Nc1nn[n-]n1 | 421.6 |
| CC(C)(C)CC=C=Cc1ccc([NH])cc1 | CC(C)(C)CC=C=Cc1ccc([NH-])cc1 | 171.6 |
| [CH2]C(=O)CCC=Cc1ccco1 | [CH2-]C(=O)CCC=Cc1ccco1 | 191.3 |
| CC(=O)[CH]CC=Cc1ccco1 | CC(=O)[CH-]CC=Cc1ccco1 | 188.1 |
| CC(C)(C)C1=CC=C(C(C)(C)C)[N]1 | CC(C)(C)c1ccc(C(C)(C)C)[n-]1 | 205.4 |
| Fc1ccc(C=CC[S])cc1 | Fc1ccc(C=CC[S-])cc1 | 231.3 |